## Reaction thermochemistry, calculated (isolated molecules, 298.15 K, ±0.017 to 0.04 eV)

| reaction | heat of reaction (eV) |
| --- | --- |
| N#CCC1NC1c1ccc(N)cc1 + O[N+](=O)[O-] = N#CCC1NC1c1ccc(N)cc1[N+](=O)[O-] + O | -1.249 |
| N#CCC1NC1c1ccc(N)cc1 + C = C#N + CCC1NC1c1ccc(N)cc1 | 0.422 |
| N#Cc1ccc(C2NC2c2ccccc2)cc1 + C = C#N + Cc1ccc(C2NC2c2ccccc2)cc1 | 0.406 |
| N#Cc1ccc(C2NC2c2ccccc2)cc1 + ClCl = N#Cc1ccc(C2NC2c2ccccc2)cc1Cl + Cl | -1.134 |
| NC1NC1C1CO1 + ClCl = NC1NC1(Cl)C1CO1 + Cl | -1.345 |
| NC1NC1C1CO1 + O = NC1NC1C(O)CO | -1.051 |
| NC1NC1CO = NC1NC1C=O + [H][H] | 0.755 |
| NC1NC1CO = C=C1NC1N + O | 0.783 |
| NC1NC1O + ClCl = NC1(Cl)NC1O + Cl | -1.385 |
| NC1NC1O = NC1=CN1 + O | 2.066 |
| NC1NC1S + ClCl = NC1NC1(S)Cl + Cl | -1.310 |
| NC1NC1S + ClCl = NC1(Cl)NC1S + Cl | -1.399 |